Conformers (computed, gas phase, atoms numbered as in the SMILES, hydrogens last, ±0.4 kJ/mol)

**O=[N+]([O-])[C@@H]1C[C@H]2CCCOC[C@@]2(/N=N/c2cc(Cl)ns2)C1**

| conformer | shape | energy above the lowest (kJ/mol) |
| --- | --- | --- |
| 1 | O1-N2-C4-C5 -170°; C11-C12-N13-N14 -77°; N13-N14-C15-C16 -177° | 0.0 |
| 2 | O1-N2-C4-C5 -110°; C11-C12-N13-N14 77°; N13-N14-C15-C16 -179° | 2.6 |
| 3 | O1-N2-C4-C5 11°; C11-C12-N13-N14 99°; N13-N14-C15-C16 -177° | 3.5 |
| 4 | O1-N2-C4-C5 98°; C11-C12-N13-N14 81°; N13-N14-C15-C16 -6° | 7.5 |
| 5 | O1-N2-C4-C5 -106°; C11-C12-N13-N14 64°; N13-N14-C15-C16 179° | 8.8 |

**O=[N+]([O-])[C@@H]1C[C@@H]2CCNCS[C@@H]2[C@@]1(F)/C=N/O**

| conformer | shape | energy above the lowest (kJ/mol) |
| --- | --- | --- |
| 1 | O1-N2-C4-C5 -1°; C12-C13-C15-N16 27°; C15-N16-O17-H31 178° | 0.0 |
| 2 | O1-N2-C4-C5 177°; C12-C13-C15-N16 31°; C15-N16-O17-H31 179° | 8.2 |
| 3 | O1-N2-C4-C5 -15°; C12-C13-C15-N16 49°; C15-N16-O17-H31 179° | 9.0 |

**O=[N+]([O-])[C@@H]1C[C@@H]2CCNCS[C@H]2[C@@]1(F)/C=N/O**

| conformer | shape | energy above the lowest (kJ/mol) |
| --- | --- | --- |
| 1 | O1-N2-C4-C5 39°; C12-C13-C15-N16 107°; C15-N16-O17-H31 -178° | 0.0 |
| 2 | O1-N2-C4-C5 42°; C12-C13-C15-N16 106°; C15-N16-O17-H31 -179° | 5.3 |
| 3 | O1-N2-C4-C5 -140°; C12-C13-C15-N16 102°; C15-N16-O17-H31 -178° | 6.6 |
| 4 | O1-N2-C4-C5 5°; C12-C13-C15-N16 94°; C15-N16-O17-H31 -178° | 8.4 |